Geometry (calculated, isolated molecules, Å, at the energy minimum)

NCc1c(C(=O)/C=N\O)cc(C(=O)OCF)c2ncccc12, C14H12FN3O4:

Rotational constants (GHz): 0.338, 0.230, 0.156

34
C14H12FN3O4
N 3.266 1.923 -0.323
O -3.261 0.240 1.336
O 1.259 -3.415 -0.133
C -1.969 2.174 -2.059
N 1.727 -3.711 1.141
O 3.334 -0.678 1.520
C 1.191 -0.633 0.502
H 2.613 -2.878 2.719
C -1.032 0.661 -0.624
H -2.869 2.605 -2.481
C 0.285 1.015 -1.011
H 0.916 -4.261 -0.432
H -5.094 0.858 1.824
H 3.414 1.744 0.663
H 1.400 2.413 -2.235
C -0.126 -1.002 0.871
C -2.567 -0.789 0.792
C 0.419 2.062 -1.956
C -4.548 -0.077 1.783
H 2.750 0.840 -2.022
H 4.170 2.170 -0.705
C 2.312 -1.275 1.236
N -2.144 1.224 -1.170
O -2.976 -1.915 0.729
H 3.459 -0.166 -0.775
C 2.182 -2.682 1.746
H -5.009 -0.820 1.139
C -1.211 -0.363 0.345
C 1.413 0.344 -0.450
C -0.706 2.644 -2.474
F -4.477 -0.593 3.047
H -0.276 -1.796 1.590
C 2.797 0.684 -0.944
H -0.641 3.452 -3.188

NCc1c(C(=O)O)cc(/C=C/NO)c2c1[C@@H](N)[C@@](Cl)(C(=O)O)C2, C14H16ClN3O5:

Rotational constants (GHz): 0.238, 0.210, 0.124

39
C14H16ClN3O5
H 0.788 2.922 1.521
H 3.313 3.218 1.182
H 3.521 0.831 1.093
H -1.684 -5.212 -2.304
C 1.521 0.515 0.419
H -2.933 -0.399 0.321
O 3.553 -1.362 -1.944
C 2.553 1.323 1.169
C -1.366 -2.214 -1.302
C 1.861 -0.329 -0.656
H 0.008 -3.680 -1.991
C -0.387 -1.274 -0.756
N -1.898 -4.249 -2.531
O -3.246 -4.039 -2.157
O -2.076 3.382 0.475
H -3.670 -3.804 -2.986
H 4.408 -1.171 -2.348
C -2.067 -0.266 0.961
H -2.121 -0.970 1.794
N 2.581 2.712 0.698
H 2.274 1.335 2.224
C -0.740 -0.386 0.260
O -3.277 1.761 -0.446
Cl -3.037 1.441 2.913
H -1.329 3.403 1.141
H -0.386 0.811 2.849
C 3.206 -0.244 -1.275
C 0.185 0.506 0.810
C -0.497 1.328 1.889
C 0.927 -1.193 -1.225
C -2.502 2.135 0.393
H 2.844 2.706 -0.281
N -0.084 2.724 2.017
O 3.935 0.720 -1.233
H 0.013 2.990 2.985
C -1.988 1.161 1.489
H -2.413 -1.975 -1.195
C -1.024 -3.362 -1.900
H 1.232 -1.794 -2.069

NCc1c(C(=O)O)cc(/C=C\NO)c2c1[C@@H](N)[C@@](Cl)(C(=O)O)C2, C14H16ClN3O5:

Rotational constants (GHz): 0.262, 0.214, 0.139

39
C14H16ClN3O5
C -0.559 -1.565 0.622
H 0.481 -1.282 3.050
H 2.438 1.523 -1.420
H -1.807 -2.983 3.538
C 1.040 -0.056 -1.210
H -0.076 -1.594 5.473
H 2.857 0.071 -2.319
H 2.076 1.829 -3.756
N 0.132 2.959 -1.042
H -2.121 0.407 2.007
H 0.682 3.782 -0.850
Cl -1.307 3.497 1.909
C 0.136 2.039 0.092
H 2.022 -3.856 -3.071
C 0.104 -2.179 -0.444
C -0.470 -0.177 0.705
O 1.801 -1.667 -3.540
O -3.447 1.384 0.334
H 0.907 2.331 0.814
C -1.343 -2.379 1.566
O 1.673 -3.485 -2.250
C 0.286 0.560 -0.217
C -1.201 2.033 0.883
H -1.529 3.120 -1.186
N -0.336 -1.514 3.604
C -1.203 -2.356 2.898
H 0.017 -3.248 -0.574
O 0.159 -2.191 4.760
C -2.488 2.034 0.015
H 0.455 2.524 -1.908
N 1.380 1.346 -3.200
H -0.516 0.890 2.575
C 2.029 0.724 -2.041
C -1.138 0.744 1.690
H -2.066 -3.068 1.152
C 0.887 -1.452 -1.338
C 1.502 -2.170 -2.482
H 1.013 0.607 -3.789
O -2.470 2.816 -1.050

NCc1c(C(=O)O)cc(/C=C\NO)c2c1[C@@H](N)[C@](Cl)(C(=O)O)C2, C14H16ClN3O5:

Rotational constants (GHz): 0.308, 0.176, 0.122

39
C14H16ClN3O5
H 2.416 -1.208 2.066
H 0.478 0.606 3.788
C 3.034 -2.690 -1.361
H -2.987 3.310 2.339
C 1.822 -2.062 -0.686
N -3.699 1.220 -2.266
H -3.773 -0.518 -3.388
H 3.579 -0.251 1.469
C 0.687 -1.651 -1.609
H -5.121 2.079 -3.164
H -1.974 -1.681 -2.376
O -4.228 1.850 -3.432
C -0.976 1.236 1.031
H 3.902 -2.374 0.291
H 2.034 0.985 4.001
C -1.351 -0.180 -0.923
C -1.578 2.128 2.053
N 1.386 0.578 3.338
N 2.997 -1.047 1.249
H 1.106 -1.204 -2.515
O 3.028 -3.036 -2.511
O -1.202 2.242 3.195
H 2.310 1.490 1.708
C 2.172 -0.767 0.084
H -2.972 1.835 -1.916
Cl 1.193 -3.273 0.491
C -0.035 -0.624 -0.775
H 2.775 -0.166 -0.607
C 0.802 -0.119 0.220
O 4.104 -2.801 -0.575
C 0.371 0.844 1.129
H -2.844 1.044 0.021
C -2.196 -0.693 -1.999
O -2.645 2.809 1.588
C -3.212 -0.046 -2.596
H 1.009 2.456 2.377
C 1.314 1.434 2.149
C -1.807 0.743 0.023
H 0.078 -2.498 -1.912

NCc1c(C(N)=O)coc1OCc1nnns1, C8H9N5O3S:

Rotational constants (GHz): 0.672, 0.333, 0.307

26
C8H9N5O3S
S -3.082 -0.412 -0.113
O 1.356 2.182 3.147
N -1.666 -1.847 -1.576
H -2.384 1.321 -2.362
C 0.695 1.342 1.047
C 1.617 -0.675 -0.449
C -1.746 0.446 -2.473
C -0.198 2.325 0.777
O -0.374 0.811 -2.294
H 1.767 -0.755 2.061
N 1.293 -1.788 0.455
H 0.348 -2.109 0.282
C -0.065 1.119 -1.023
C -2.130 -0.623 -1.496
H 1.899 -2.573 0.255
N 1.991 0.066 2.618
H 2.362 -0.046 3.545
H -1.819 0.061 -3.486
H 2.669 -0.430 -0.297
N -2.083 -2.600 -0.532
N -2.834 -2.007 0.321
O -0.682 2.207 -0.492
H 1.482 -0.925 -1.503
C 1.370 1.243 2.368
H -0.566 3.143 1.367
C 0.781 0.526 -0.148

NCc1c(/C=N/O)ccc(CCOCNC2CCCCC2)c1N, C17H28N4O2:

Rotational constants (GHz): 0.383, 0.142, 0.116

51
C17H28N4O2
C 1.241 -0.526 3.215
C 0.262 1.645 2.293
C 0.260 0.625 3.399
C -1.728 2.469 -0.827
C -1.287 -2.305 -2.194
H 1.308 -0.305 0.366
N -1.415 0.410 1.041
H -2.669 2.225 -0.328
N 1.736 -2.310 0.116
C -1.231 -3.770 -2.616
C 0.213 3.652 0.328
H -0.709 -5.694 -1.779
C -0.583 1.520 1.180
H -0.015 -0.807 -1.314
O 0.918 -1.356 2.112
O 0.707 6.639 -1.614
C 0.523 -4.183 -0.856
H 2.732 -0.904 1.242
H -1.569 -4.635 -0.678
H 0.520 1.127 4.335
H -1.044 -0.414 1.494
H -1.871 3.437 -1.307
C -0.656 2.558 0.228
C 1.713 -1.145 0.932
H -0.342 -2.649 0.343
H -1.556 -1.673 -3.041
C 1.093 2.761 2.379
H 1.219 -1.159 4.104
H -0.514 -3.877 -3.435
H 0.834 -1.936 -2.364
H -2.200 -4.096 -2.997
C 0.441 -2.726 -0.424
H -2.175 1.331 -2.478
H 1.774 4.583 1.467
C -0.797 -4.657 -1.453
C 1.102 3.741 1.404
H -1.629 0.220 0.070
H -2.075 -2.175 -1.444
C 0.046 -1.855 -1.609
H 2.146 -3.072 0.641
H -0.205 4.516 -1.681
C 0.225 4.699 -0.701
H 1.128 7.449 -1.318
H -0.578 1.561 -2.260
H -0.743 0.214 3.532
H 1.751 2.853 3.235
H 1.325 -4.278 -1.595
N -1.449 1.382 -1.776
H 2.257 -0.133 3.104
H 0.796 -4.805 0.001
N 0.772 5.830 -0.471